Isomers, calculated (gas phase, 298.15 K):

**C10H21FN2O2SSi (±1.1 kJ/mol)**

isomer: relative enthalpy (kJ/mol)
- C[Si](C)(C)[C@@]1(SCO)CC[C@@H](N)[C@]1(F)/C=N/O: 0
- C[Si](C)(C)[C@@]1(SCO)CC[C@H](N)[C@@]1(F)/C=N/O: 1
- C[Si](C)(C)[C@@]1(SCO)CC[C@@H](N)[C@@]1(F)/C=N/O: 9
- C[Si](C)(C)[C@@]1(SCO)CC[C@@H](N)[C@]1(F)/C=N\O: 21

**C14H16F2N2OS (±4 kJ/mol)**

- C[C@@H]1C[C@H](/N=C/c2cccc(C(N)=O)c2C(F)F)CS1: 0
- CSc1ccc2c(C=O)nn(C(C)(C)C)c2c1C(F)F: 105